Relaxed molecules: calculated positions (nm); atoms in the order of the SMILES, hydrogens last

**CCNC(=O)NCO**

Bonds of each atom but hydrogen, with their lengths:
C1: C2 0.1520, H9 0.1091, H10 0.1089, H11 0.1088
C2: C1 0.1520, N3 0.1454, H12 0.1087, H13 0.1089
N3: C2 0.1454, C4 0.1365, H14 0.1006
C4: N3 0.1365, O5 0.1222, N6 0.1385
O5: C4 0.1222
N6: C4 0.1385, C7 0.1445, H15 0.1007
C7: N6 0.1445, O8 0.1404, H16 0.1088, H17 0.1086
O8: C7 0.1404, H18 0.0963

Angles: C1–C2–N3 113°, C2–N3–C4 119°, N3–C4–O5 123°, N3–C4–N6 115°, O5–C4–N6 122°, C4–N6–C7 116°, N6–C7–O8 114°

{"atoms": ["C", "C", "N", "C", "O", "N", "C", "O", "H", "H", "H", "H", "H", "H", "H", "H", "H", "H"],
 "positions": [[-0.1729, -0.0956, 0.1901], [-0.164, 0.0378, 0.1178], [-0.0287, 0.0718, 0.077], [0.0242, 0.0143, -0.0349], [-0.0409, -0.0539, -0.1126], [0.1588, 0.04, -0.055], [0.2124, -0.0041, -0.1817], [0.1549, 0.0594, -0.293], [-0.1128, -0.0945, 0.2811], [-0.276, -0.1171, 0.2177], [-0.1371, -0.1755, 0.1255], [-0.2246, 0.0358, 0.0276], [-0.2005, 0.1187, 0.1809], [0.0363, 0.0966, 0.1496], [0.1901, 0.1306, -0.0242], [0.1986, -0.1119, -0.1873], [0.3185, 0.0192, -0.1832], [0.0636, 0.0288, -0.2956]]}

**N[C@@H](CC1CCC1)c1ccc(F)cc1**

Bonds of each atom but hydrogen, with their lengths:
N1: C2 0.1464, H15 0.1012, H16 0.1011
C2: N1 0.1464, C3 0.1529, C8 0.1509, H17 0.1098
C3: C2 0.1529, C4 0.1512, H18 0.1093, H19 0.1096
C4: C3 0.1512, C5 0.1545, C7 0.1547, H20 0.1092
C5: C4 0.1545, C6 0.1544, H21 0.1091, H22 0.1089
C6: C5 0.1544, C7 0.1545, H23 0.1087, H24 0.1089
C7: C4 0.1547, C6 0.1545, H25 0.1089, H26 0.1092
C8: C2 0.1509, C9 0.1392, C14 0.1395
C9: C8 0.1392, C10 0.1392, H27 0.1082
C10: C9 0.1392, C11 0.1382, H28 0.1079
C11: C10 0.1382, F12 0.1345, C13 0.1384
F12: C11 0.1345
C13: C11 0.1384, C14 0.1389, H29 0.1080
C14: C8 0.1395, C13 0.1389, H30 0.1080

Angles: N1–C2–C3 108°, N1–C2–C8 110°, C3–C2–C8 111°, C2–C3–C4 113°, C3–C4–C5 119°, C3–C4–C7 119°, C5–C4–C7 88°, C4–C5–C6 88°, C5–C6–C7 88°, C4–C7–C6 88°, C2–C8–C9 121°, C2–C8–C14 120°, C9–C8–C14 119°, C8–C9–C10 121°, C9–C10–C11 118°, C10–C11–F12 119°, C10–C11–C13 122°, F12–C11–C13 119°, C11–C13–C14 119°, C8–C14–C13 121°

C2 [C@@H]: H17, C3, C8 clockwise seen from N1

{"atoms": ["N", "C", "C", "C", "C", "C", "C", "C", "C", "C", "C", "F", "C", "C", "H", "H", "H", "H", "H", "H", "H", "H", "H", "H", "H", "H", "H", "H", "H", "H"],
 "positions": [[-0.2751, -0.0487, 0.0721], [-0.1497, -0.0143, 0.0048], [-0.0816, 0.0972, 0.0842], [0.0472, 0.1456, 0.0216], [0.1153, 0.2716, 0.0795], [0.1541, 0.3113, -0.0646], [0.0419, 0.2179, -0.1151], [-0.062, -0.1368, -0.0043], [0.0049, -0.1678, -0.1224], [0.0904, -0.2774, -0.1303], [0.1073, -0.3554, -0.0175], [0.1894, -0.4617, -0.0237], [0.0419, -0.3284, 0.1014], [-0.0429, -0.2185, 0.1072], [-0.3343, 0.0331, 0.0788], [-0.3258, -0.118, 0.0187], [-0.1654, 0.0223, -0.0975], [-0.0636, 0.061, 0.1858], [-0.1512, 0.1815, 0.0919], [0.1197, 0.0641, 0.0165], [0.0408, 0.34, 0.1204], [0.1948, 0.2577, 0.1526], [0.149, 0.4165, -0.0916], [0.2524, 0.2725, -0.091], [0.0604, 0.1595, -0.2051], [-0.0522, 0.2721, -0.1263], [-0.0096, -0.1055, -0.2097], [0.1427, -0.3026, -0.2213], [0.0577, -0.3925, 0.1869], [-0.096, -0.1959, 0.1985]]}

**O=C1[C@@H](B(O)O)CC[C@@H]1C(F)(F)F**

Bonds of each atom but hydrogen, with their lengths:
O1: C2 0.1209
C2: O1 0.1209, C3 0.1511, C9 0.1535
C3: C2 0.1511, B4 0.1586, C7 0.1530, H14 0.1099
B4: C3 0.1586, O5 0.1354, O6 0.1359
O5: B4 0.1354, H15 0.0967
O6: B4 0.1359, H16 0.0960
C7: C3 0.1530, C8 0.1532, H17 0.1088, H18 0.1093
C8: C7 0.1532, C9 0.1528, H19 0.1086, H20 0.1092
C9: C2 0.1535, C8 0.1528, C10 0.1506, H21 0.1094
C10: C9 0.1506, F11 0.1330, F12 0.1341, F13 0.1341
F11: C10 0.1330
F12: C10 0.1341
F13: C10 0.1341

Angles: O1–C2–C3 126°, O1–C2–C9 125°, C3–C2–C9 109°, C2–C3–B4 113°, C2–C3–C7 104°, B4–C3–C7 119°, C3–B4–O5 122°, C3–B4–O6 118°, O5–B4–O6 120°, C3–C7–C8 104°, C7–C8–C9 104°, C2–C9–C8 104°, C2–C9–C10 113°, C8–C9–C10 115°, C9–C10–F11 113°, C9–C10–F12 111°, C9–C10–F13 111°, F11–C10–F12 108°, F11–C10–F13 107°, F12–C10–F13 107°

C3 [C@@H]: H14, B4, C7 clockwise seen from C2

{"atoms": ["O", "C", "C", "B", "O", "O", "C", "C", "C", "C", "F", "F", "F", "H", "H", "H", "H", "H", "H", "H", "H"],
 "positions": [[0.128, 0.1082, 0.128], [0.0625, 0.0397, 0.0529], [-0.0882, 0.0292, 0.051], [-0.1613, 0.1664, 0.0826], [-0.1032, 0.2624, 0.1584], [-0.2862, 0.1848, 0.0322], [-0.1198, -0.0433, -0.08], [0.0011, -0.1347, -0.1025], [0.1197, -0.049, -0.0585], [0.2408, -0.1273, -0.0152], [0.3454, -0.0493, 0.0104], [0.2157, -0.1991, 0.0952], [0.2778, -0.2139, -0.1106], [-0.1116, -0.0375, 0.1352], [-0.0128, 0.2376, 0.1822], [-0.3227, 0.2697, 0.0582], [-0.2136, -0.0982, -0.0761], [-0.1279, 0.0288, -0.1617], [0.0108, -0.1696, -0.2049], [-0.0061, -0.2221, -0.0375], [0.1517, 0.0175, -0.1392]]}

**CS(=O)(=O)[C@@H](Cl)Cc1ccc(F)cc1**

Bonds of each atom but hydrogen, with their lengths:
C1: S2 0.1764, H15 0.1087, H16 0.1085, H17 0.1087
S2: C1 0.1764, O3 0.1435, O4 0.1430, C5 0.1803
O3: S2 0.1435
O4: S2 0.1430
C5: S2 0.1803, Cl6 0.1774, C7 0.1525, H18 0.1088
Cl6: C5 0.1774
C7: C5 0.1525, C8 0.1504, H19 0.1090, H20 0.1092
C8: C7 0.1504, C9 0.1395, C14 0.1393
C9: C8 0.1395, C10 0.1390, H21 0.1083
C10: C9 0.1390, C11 0.1382, H22 0.1080
C11: C10 0.1382, F12 0.1343, C13 0.1383
F12: C11 0.1343
C13: C11 0.1383, C14 0.1391, H23 0.1078
C14: C8 0.1393, C13 0.1391, H24 0.1081

Angles: C1–S2–O3 108°, C1–S2–O4 109°, C1–S2–C5 105°, O3–S2–O4 120°, O3–S2–C5 105°, O4–S2–C5 109°, S2–C5–Cl6 111°, S2–C5–C7 109°, Cl6–C5–C7 112°, C5–C7–C8 112°, C7–C8–C9 120°, C7–C8–C14 121°, C9–C8–C14 119°, C8–C9–C10 121°, C9–C10–C11 118°, C10–C11–F12 119°, C10–C11–C13 122°, F12–C11–C13 119°, C11–C13–C14 118°, C8–C14–C13 121°

C5 [C@@H]: H18, Cl6, C7 clockwise seen from S2

{"atoms": ["C", "S", "O", "O", "C", "Cl", "C", "C", "C", "C", "C", "F", "C", "C", "H", "H", "H", "H", "H", "H", "H", "H", "H", "H"],
 "positions": [[0.3464, 0.2077, -0.0344], [0.2515, 0.0884, -0.1231], [0.3187, -0.0381, -0.1149], [0.2159, 0.1432, -0.2503], [0.1015, 0.0674, -0.0253], [0.025, 0.2244, 0.0059], [0.0081, -0.0277, -0.0994], [-0.1068, -0.0711, -0.0126], [-0.09, -0.175, 0.0789], [-0.1936, -0.2142, 0.1628], [-0.3144, -0.1478, 0.1533], [-0.4153, -0.185, 0.2337], [-0.3353, -0.0447, 0.0635], [-0.2302, -0.0068, -0.0194], [0.4415, 0.2122, -0.0869], [0.296, 0.3037, -0.0374], [0.3611, 0.173, 0.0676], [0.1326, 0.0263, 0.0705], [-0.027, 0.0222, -0.1897], [0.0673, -0.1143, -0.1296], [0.005, -0.2267, 0.0843], [-0.182, -0.2948, 0.2337], [-0.4314, 0.004, 0.0591], [-0.2446, 0.0738, -0.09]]}

**C=CC(C=C)N/C=C/C#N**

Bonds of each atom but hydrogen, with their lengths:
C1: C2 0.1331, H11 0.1080, H12 0.1080
C2: C1 0.1331, C3 0.1509, H13 0.1084
C3: C2 0.1509, C4 0.1507, N6 0.1448, H14 0.1097
C4: C3 0.1507, C5 0.1330, H15 0.1084
C5: C4 0.1330, H16 0.1080, H17 0.1081
N6: C3 0.1448, C7 0.1355, H18 0.1003
C7: N6 0.1355, C8 0.1352, H19 0.1082
C8: C7 0.1352, C9 0.1420, H20 0.1079
C9: C8 0.1420, N10 0.1161
N10: C9 0.1161

Angles: C1–C2–C3 125°, C2–C3–C4 113°, C2–C3–N6 108°, C4–C3–N6 114°, C3–C4–C5 125°, C3–N6–C7 124°, N6–C7–C8 126°, C7–C8–C9 120°, C8–C9–N10 179°

C7=C8 E: N6 and C9 on opposite sides

{"atoms": ["C", "C", "C", "C", "C", "N", "C", "C", "C", "N", "H", "H", "H", "H", "H", "H", "H", "H", "H", "H"],
 "positions": [[0.2631, 0.1021, -0.1262], [0.1308, 0.1078, -0.1394], [0.032, 0.0636, -0.0343], [0.0938, 0.0488, 0.1023], [0.099, -0.0643, 0.172], [-0.0341, -0.0558, -0.0827], [-0.1569, -0.0964, -0.0423], [-0.2337, -0.0371, 0.0518], [-0.3628, -0.0889, 0.0803], [-0.4684, -0.1306, 0.1046], [0.328, 0.1331, -0.2068], [0.3092, 0.0666, -0.0352], [0.0868, 0.1429, -0.232], [-0.045, 0.1414, -0.0274], [0.1349, 0.1401, 0.1438], [0.1441, -0.067, 0.2701], [0.0571, -0.1561, 0.1333], [0.0162, -0.1136, -0.1474], [-0.1939, -0.1845, -0.093], [-0.2002, 0.0483, 0.1087]]}

**Cc1ccc(-c2ccc(B(O)O)cc2)cc1**

Bonds of each atom but hydrogen, with their lengths:
C1: C2 0.1504, H17 0.1090, H18 0.1090, H19 0.1088
C2: C1 0.1504, C3 0.1392, C16 0.1396
C3: C2 0.1392, C4 0.1391, H20 0.1082
C4: C3 0.1391, C5 0.1394, H21 0.1082
C5: C4 0.1394, C6 0.1479, C15 0.1398
C6: C5 0.1479, C7 0.1397, C14 0.1397
C7: C6 0.1397, C8 0.1388, H22 0.1083
C8: C7 0.1388, C9 0.1399, H23 0.1084
C9: C8 0.1399, B10 0.1572, C13 0.1400
B10: C9 0.1572, O11 0.1362, O12 0.1362
O11: B10 0.1362, H24 0.0958
O12: B10 0.1362, H25 0.0956
C13: C9 0.1400, C14 0.1388, H26 0.1084
C14: C6 0.1397, C13 0.1388, H27 0.1082
C15: C5 0.1398, C16 0.1387, H28 0.1082
C16: C2 0.1396, C15 0.1387, H29 0.1082

Angles: C1–C2–C3 121°, C1–C2–C16 121°, C3–C2–C16 118°, C2–C3–C4 121°, C3–C4–C5 121°, C4–C5–C6 121°, C4–C5–C15 118°, C6–C5–C15 121°, C5–C6–C7 121°, C5–C6–C14 121°, C7–C6–C14 118°, C6–C7–C8 121°, C7–C8–C9 122°, C8–C9–B10 122°, C8–C9–C13 117°, B10–C9–C13 121°, C9–B10–O11 122°, C9–B10–O12 123°, O11–B10–O12 115°, C9–C13–C14 122°, C6–C14–C13 121°, C5–C15–C16 121°, C2–C16–C15 121°

{"atoms": ["C", "C", "C", "C", "C", "C", "C", "C", "C", "B", "O", "O", "C", "C", "C", "C", "H", "H", "H", "H", "H", "H", "H", "H", "H", "H", "H", "H", "H"],
 "positions": [[0.4596, -0.0216, -0.2586], [0.3285, -0.0171, -0.1851], [0.3148, -0.0723, -0.0581], [0.1938, -0.0659, 0.0102], [0.0826, -0.0041, -0.0468], [-0.0463, 0.0022, 0.0254], [-0.1291, 0.1143, 0.0152], [-0.2495, 0.1199, 0.084], [-0.2929, 0.0145, 0.1651], [-0.4293, 0.0211, 0.243], [-0.4996, -0.0906, 0.2766], [-0.4858, 0.1387, 0.282], [-0.2093, -0.0975, 0.1739], [-0.0884, -0.1038, 0.106], [0.0963, 0.0512, -0.1745], [0.2171, 0.0447, -0.2423], [0.4458, -0.0562, -0.361], [0.5048, 0.0775, -0.2633], [0.5299, -0.0883, -0.2092], [0.3998, -0.1202, -0.0113], [0.1866, -0.1077, 0.1097], [-0.0979, 0.1984, -0.0454], [-0.311, 0.2085, 0.073], [-0.4613, -0.1706, 0.2405], [-0.4301, 0.2143, 0.2641], [-0.2379, -0.1815, 0.2362], [-0.027, -0.1925, 0.1139], [0.0109, 0.0975, -0.2221], [0.2249, 0.0873, -0.3415]]}

**CSC/C=C\c1ccco1**

Bonds of each atom but hydrogen, with their lengths:
C1: S2 0.1799, H11 0.1087, H12 0.1088, H13 0.1087
S2: C1 0.1799, C3 0.1818
C3: S2 0.1818, C4 0.1491, H14 0.1084, H15 0.1090
C4: C3 0.1491, C5 0.1343, H16 0.1084
C5: C4 0.1343, C6 0.1446, H17 0.1083
C6: C5 0.1446, C7 0.1365, O10 0.1366
C7: C6 0.1365, C8 0.1428, H18 0.1076
C8: C7 0.1428, C9 0.1355, H19 0.1075
C9: C8 0.1355, O10 0.1360, H20 0.1074
O10: C6 0.1366, C9 0.1360

Angles: C1–S2–C3 99°, S2–C3–C4 111°, C3–C4–C5 128°, C4–C5–C6 130°, C5–C6–C7 130°, C5–C6–O10 121°, C7–C6–O10 109°, C6–C7–C8 107°, C7–C8–C9 106°, C8–C9–O10 111°, C6–O10–C9 107°

C4=C5 Z: C3 and C6 on the same side

{"atoms": ["C", "S", "C", "C", "C", "C", "C", "C", "C", "O", "H", "H", "H", "H", "H", "H", "H", "H", "H", "H"],
 "positions": [[-0.086, 0.0328, 0.2399], [0.0753, -0.0159, 0.3029], [0.1635, -0.0367, 0.1453], [0.1071, -0.1502, 0.0667], [0.0328, -0.1443, -0.045], [-0.0101, -0.0296, -0.1218], [-0.0841, -0.024, -0.2364], [-0.0975, 0.1141, -0.27], [-0.0312, 0.1824, -0.1736], [0.0227, 0.097, -0.0825], [-0.0793, 0.1259, 0.1842], [-0.1278, -0.0451, 0.1764], [-0.1505, 0.0469, 0.3263], [0.162, 0.057, 0.0909], [0.2662, -0.0585, 0.1745], [0.1251, -0.2485, 0.1086], [-0.002, -0.2379, -0.087], [-0.1234, -0.1088, -0.2897], [-0.1494, 0.1566, -0.354], [-0.0135, 0.2868, -0.1558]]}

**COP(=O)(CC(=O)CNC(C)=O)OC**

Bonds of each atom but hydrogen, with their lengths:
C1: O2 0.1437, H15 0.1083, H16 0.1087, H17 0.1088
O2: C1 0.1437, P3 0.1570
P3: O2 0.1570, O4 0.1470, C5 0.1798, O13 0.1575
O4: P3 0.1470
C5: P3 0.1798, C6 0.1518, H18 0.1089, H19 0.1089
C6: C5 0.1518, O7 0.1210, C8 0.1518
O7: C6 0.1210
C8: C6 0.1518, N9 0.1438, H20 0.1093, H21 0.1087
N9: C8 0.1438, C10 0.1363, H22 0.1011
C10: N9 0.1363, C11 0.1508, O12 0.1219
C11: C10 0.1508, H23 0.1090, H24 0.1089, H25 0.1085
O12: C10 0.1219
O13: P3 0.1575, C14 0.1441
C14: O13 0.1441, H26 0.1087, H27 0.1086, H28 0.1084

Angles: C1–O2–P3 119°, O2–P3–O4 117°, O2–P3–C5 101°, O2–P3–O13 102°, O4–P3–C5 114°, O4–P3–O13 114°, C5–P3–O13 107°, P3–C5–C6 110°, C5–C6–O7 121°, C5–C6–C8 118°, O7–C6–C8 121°, C6–C8–N9 113°, C8–N9–C10 121°, N9–C10–C11 115°, N9–C10–O12 123°, C11–C10–O12 123°, P3–O13–C14 121°

{"atoms": ["C", "O", "P", "O", "C", "C", "O", "C", "N", "C", "C", "O", "O", "C", "H", "H", "H", "H", "H", "H", "H", "H", "H", "H", "H", "H", "H", "H"],
 "positions": [[0.2682, -0.1242, 0.1826], [0.2112, -0.0904, 0.0551], [0.1116, 0.0307, 0.0468], [-0.0048, 0.027, 0.1365], [0.0692, 0.0289, -0.1279], [-0.0404, 0.1303, -0.1554], [-0.0142, 0.2464, -0.1774], [-0.1839, 0.0807, -0.1539], [-0.2062, -0.0274, -0.0617], [-0.222, -0.1553, -0.1062], [-0.2344, -0.2587, 0.0029], [-0.2287, -0.1836, -0.2246], [0.2063, 0.1542, 0.0709], [0.1523, 0.2812, 0.1122], [0.3217, -0.2173, 0.1683], [0.3368, -0.046, 0.2142], [0.1893, -0.1372, 0.2564], [0.1577, 0.0563, -0.1851], [0.0372, -0.0719, -0.1539], [-0.2066, 0.043, -0.2539], [-0.2483, 0.1658, -0.133], [-0.1766, -0.0139, 0.034], [-0.3402, -0.2774, 0.0211], [-0.1883, -0.2259, 0.0959], [-0.1889, -0.3512, -0.031], [0.119, 0.3365, 0.0247], [0.0697, 0.2657, 0.181], [0.2331, 0.334, 0.1616]]}